# Computed conformers (gas phase, atoms numbered as in the SMILES, hydrogens last, ±0.4 kJ/mol)

## C=C[C@@H](COC)O/C=C\COC

conformer  shape                                                                                       ΔE (kJ/mol)
1          C1-C2-C3-C4 121°; C2-C3-C4-O5 -171°; C3-C4-O5-C6 -176°; C2-C3-O7-C8 77°; C3-O7-C8-C9 -161°  0.0
2          C1-C2-C3-C4 118°; C2-C3-C4-O5 51°; C3-C4-O5-C6 175°; C2-C3-O7-C8 66°; C3-O7-C8-C9 -175°     0.2
3          C1-C2-C3-C4 119°; C2-C3-C4-O5 51°; C3-C4-O5-C6 177°; C2-C3-O7-C8 68°; C3-O7-C8-C9 178°      1.0
4          C1-C2-C3-C4 119°; C2-C3-C4-O5 -65°; C3-C4-O5-C6 179°; C2-C3-O7-C8 67°; C3-O7-C8-C9 -168°    2.0
5          C1-C2-C3-C4 116°; C2-C3-C4-O5 -68°; C3-C4-O5-C6 102°; C2-C3-O7-C8 70°; C3-O7-C8-C9 -168°    4.8

## CN(C)/C=C\[C@@H](S)C=O

conformer  shape                                                                      ΔE (kJ/mol)
1          C1-N2-C4-C5 -7°; C4-C5-C6-S7 150°; C5-C6-S7-H19 178°; C5-C6-C8-O9 122°     0.0
2          C1-N2-C4-C5 161°; C4-C5-C6-S7 -151°; C5-C6-S7-H19 -175°; C5-C6-C8-O9 139°  3.1
3          C1-N2-C4-C5 -155°; C4-C5-C6-S7 149°; C5-C6-S7-H19 49°; C5-C6-C8-O9 116°    3.5
4          C1-N2-C4-C5 -150°; C4-C5-C6-S7 -99°; C5-C6-S7-H19 145°; C5-C6-C8-O9 -138°  5.0